Bonds broken and formed (computed, isolated molecules, 298.15 K, bond dissociation enthalpies in kcal/mol, ±0.5 kcal/mol)

O=C(O)c1ccc(CO)[nH]1 + hydrogen, [H][H] → water, O + O=Cc1ccc(CO)[nH]1; broken O-C in O=C(O)c1ccc(CO)[nH]1 109.7, H-H in hydrogen, [H][H] 104.1; formed O-H in water, O 118.6, C-H in O=Cc1ccc(CO)[nH]1 92.1; ΔH 213.8 - 210.7 = 3.1 kcal/mol

CC(=O)c1ccncc1CN + hydrogen, [H][H] → CC(=O)c1ccncc1C + ammonia, N; broken C-N in CC(=O)c1ccncc1CN 73.8, H-H in hydrogen, [H][H] 104.1; formed C-H in CC(=O)c1ccncc1C 89.6, N-H in ammonia, N 107.2; ΔH 177.9 - 196.8 = -18.9 kcal/mol

C=COC(=O)CB(O)O + chlorine, ClCl → hydrogen chloride, Cl + C=COC(=O)C(Cl)B(O)O; broken H-C in C=COC(=O)CB(O)O 96.1, Cl-Cl in chlorine, ClCl 57.8; formed H-Cl in hydrogen chloride, Cl 103.0, C-Cl in C=COC(=O)C(Cl)B(O)O 72.2; ΔH 153.9 - 175.2 = -21.3 kcal/mol

CSSCN(C)C + hydrogen peroxide, OO → water, O + CN(C)CSSCO; broken H-C in CSSCN(C)C 94.9, O-O in hydrogen peroxide, OO 50.1; formed H-O in water, O 118.6, C-O in CN(C)CSSCO 94.1; ΔH 145.0 - 212.7 = -67.7 kcal/mol